**Bonds broken and formed (calculated, isolated molecules, 298.15 K, bond dissociation enthalpies in kJ/mol, ±2 kJ/mol)**

C=CCC#N + hydrogen chloride, Cl -> C=CCCl + hydrogen cyanide, C#N; broken C-C in C=CCC#N 443, Cl-H in hydrogen chloride, Cl 431; formed C-Cl in C=CCCl 290, C-H in hydrogen cyanide, C#N 528; ΔH 874 - 818 = 56 kJ/mol

CC(=O)c1cccnc1N + chlorine, ClCl -> Nc1ncccc1C(=O)CCl + hydrogen chloride, Cl; broken C-H in CC(=O)c1cccnc1N 406, Cl-Cl in chlorine, ClCl 242; formed C-Cl in Nc1ncccc1C(=O)CCl 318, H-Cl in hydrogen chloride, Cl 431; ΔH 648 - 749 = -101 kJ/mol

1-(4-cyanophenyl)naphthalene, N#Cc1ccc(-c2cccc3ccccc23)cc1 + water, O -> N#CO + 1-phenylnaphthalene, c1ccc(-c2cccc3ccccc23)cc1; broken C-C in 1-(4-cyanophenyl)naphthalene, N#Cc1ccc(-c2cccc3ccccc23)cc1 558, O-H in water, O 496; formed C-O in N#CO 492, C-H in 1-phenylnaphthalene, c1ccc(-c2cccc3ccccc23)cc1 472; ΔH 1054 - 964 = 90 kJ/mol